**Conformers (computed, isolated molecules, atoms numbered as in the SMILES, hydrogens last, machine-learned potential, ±0.4 kJ/mol)**

O=C(Nc1ccn[nH]1)N(/C=N/O)c1cnccn1

| conformer | shape | energy above the lowest (kJ/mol) |
| --- | --- | --- |
| 1 | O1-C2-N3-C4 -2°; C2-N3-C4-C5 -178°; O1-C2-N9-C10 173°; C2-N9-C10-N11 5°; C10-N11-O12-H24 178°; hydrogen bond N3-H···N11 1.83 Å; hydrogen bond N8-H···O1 2.08 Å | 0.0 |
| 2 | O1-C2-N3-C4 -2°; C2-N3-C4-C5 180°; O1-C2-N9-C10 -13°; C2-N9-C10-N11 -168°; C10-N11-O12-H24 -178°; hydrogen bond N3-H···N18 1.90 Å; hydrogen bond N8-H···O1 2.09 Å | 4.4 |

O=C(Nc1ccn[nH]1)N[C@H]1CCc2nnoc21

| conformer | shape | energy above the lowest (kJ/mol) |
| --- | --- | --- |
| 1 | O1-C2-N3-C4 -1°; C2-N3-C4-C5 -180°; O1-C2-N9-C10 8°; C2-N9-C10-C11 73°; hydrogen bond N8-H···O1 2.08 Å | 0.0 |
| 2 | O1-C2-N3-C4 -3°; C2-N3-C4-C5 -177°; O1-C2-N9-C10 -10°; C2-N9-C10-C11 77°; hydrogen bond N8-H···O1 2.08 Å | 0.3 |
| 3 | O1-C2-N3-C4 2°; C2-N3-C4-C5 178°; O1-C2-N9-C10 12°; C2-N9-C10-C11 -58°; hydrogen bond N8-H···O1 2.08 Å | 1.3 |
| 4 | O1-C2-N3-C4 -1°; C2-N3-C4-C5 -178°; O1-C2-N9-C10 -13°; C2-N9-C10-C11 151°; hydrogen bond N8-H···O1 2.08 Å | 4.5 |

O=C(Nc1ccnc(B(O)O)c1)OCn1ccnc1

| conformer | shape | energy above the lowest (kJ/mol) |
| --- | --- | --- |
| 1 | O1-C2-N3-C4 0°; C2-N3-C4-C5 0°; N7-C8-B9-O10 0°; C8-B9-O10-H23 0°; C8-B9-O11-H24 -180°; hydrogen bond O10-H···N7 2.23 Å | 0.0 |
| 2 | O1-C2-N3-C4 -2°; C2-N3-C4-C5 2°; N7-C8-B9-O10 0°; C8-B9-O10-H23 0°; C8-B9-O11-H24 180°; hydrogen bond O10-H···N7 2.22 Å | 0.1 |
| 3 | O1-C2-N3-C4 177°; C2-N3-C4-C5 -168°; N7-C8-B9-O10 0°; C8-B9-O10-H23 0°; C8-B9-O11-H24 -180°; hydrogen bond O10-H···N7 2.23 Å | 12.4 |
| 4 | O1-C2-N3-C4 0°; C2-N3-C4-C5 0°; N7-C8-B9-O10 -180°; C8-B9-O10-H23 0°; C8-B9-O11-H24 0°; hydrogen bond O11-H···N7 2.17 Å | 17.7 |